## Geometry (computed, isolated molecules, Å, at the energy minimum)

21
C7H12OSi
H 2.08 -0.46 -2.27
Si -0.18 2.07 1.23
C -1.16 0.81 0.18
H 1.39 0.68 -1.13
C -2.60 1.19 0.28
C 1.15 -1.39 -0.59
H -0.83 0.96 -0.84
H -1.54 -0.83 1.54
H 0.10 -2.34 1.01
O -3.41 0.67 1.01
H 1.25 1.86 0.98
H -0.56 3.44 0.85
C 0.10 -1.43 0.42
H 0.34 -0.23 -2.21
C -0.87 -0.55 0.74
H 2.00 -3.20 0.10
C 1.24 -0.29 -1.60
H 2.85 -2.42 -1.34
H -0.50 1.84 2.65
C 2.05 -2.39 -0.61
H -2.90 2.04 -0.37
SMILES: C=C(C)/C=C\[C@H]([SiH3])C=O

16
C3H7N3O2S
N 0.01 2.65 -2.01
C -0.20 -0.76 0.45
C 1.01 1.27 -0.33
N 0.86 0.12 0.44
H -1.14 -3.20 0.48
O 0.04 -1.73 1.34
S 2.38 2.18 -0.17
H 0.15 3.47 -1.43
H -1.93 -2.23 1.73
H 1.63 -0.06 1.06
C -1.00 -2.70 1.43
N 0.01 1.54 -1.17
H -0.80 0.93 -1.21
O -1.19 -0.68 -0.23
H 0.85 2.60 -2.58
H -0.67 -3.41 2.19
SMILES: COC(=O)NC(=S)NN

22
C6H11FN2O2
C -0.81 -0.07 -1.36
H 0.20 -2.50 0.39
H 2.16 1.22 1.24
H -0.37 0.32 -2.27
C -0.02 0.29 -0.10
C -0.30 1.73 0.34
H 1.95 -0.51 1.54
N -1.08 1.88 1.42
H 1.65 0.74 -1.08
O 0.20 2.65 -0.29
N 1.38 0.06 -0.39
H -0.07 -2.02 -1.86
F -2.09 0.45 -1.25
C 2.23 0.22 0.79
H -1.55 -2.35 0.68
C -0.87 -1.59 -1.27
H 3.26 0.04 0.50
H -1.50 1.07 1.83
C -0.68 -1.88 0.22
O -0.50 -0.61 0.86
H -1.36 2.80 1.70
H -1.83 -1.94 -1.66
SMILES: CN[C@]1(C(N)=O)OCC[C@H]1F

22
C6H11FN2O2
C -0.05 -0.12 -0.11
H 2.64 1.38 -0.57
C 1.76 1.35 0.08
H -1.87 -1.06 -2.75
F 1.76 -1.66 -0.11
H 1.49 0.71 2.13
O -0.94 1.52 1.43
H -2.24 -1.19 0.53
H -0.84 0.39 -2.67
O 0.65 0.94 -0.73
C -1.10 0.45 0.87
H 0.07 -1.56 -1.48
N -0.66 -1.00 -1.05
H -2.87 -0.08 1.73
H 1.57 2.34 0.47
H -2.25 0.24 -1.62
H 0.61 -1.45 1.52
C 1.89 0.32 1.20
C 1.02 -0.83 0.73
H 2.91 -0.02 1.36
N -2.14 -0.37 1.10
C -1.43 -0.31 -2.08
SMILES: CN[C@]1(C(N)=O)OCC[C@@H]1F

19
C9H9N
N 1.03 -1.14 3.88
C -1.79 0.03 -2.43
C 0.53 0.38 -2.95
H -0.11 0.60 3.94
H -2.28 -0.08 -0.34
H 1.32 0.50 -3.68
H 1.85 0.54 -1.26
H -2.81 -0.12 -2.75
C 0.72 0.20 3.37
H -1.02 0.18 -4.42
H 1.58 0.84 3.56
C -0.78 0.19 -3.37
H 1.81 -1.53 3.36
H 0.24 -1.75 3.70
C 0.84 0.39 -1.59
C 0.40 0.26 1.94
C -1.49 0.04 -1.07
C 0.13 0.24 0.75
C -0.18 0.23 -0.64
SMILES: NCC#Cc1ccccc1

46
C16H24N4OS
C 2.76 3.98 2.82
H -1.61 -1.27 -3.20
C -1.84 -1.06 -0.09
C 1.71 3.18 0.99
C 1.08 -2.17 -0.49
N 0.62 2.45 0.52
O 0.98 2.43 -1.73
H 2.10 -2.02 1.28
H -1.59 2.32 -2.57
C -0.91 1.19 -0.87
H 0.44 -3.01 -0.76
C 0.42 -3.08 1.70
C 3.74 4.54 2.02
C 0.56 -0.89 -1.14
C 0.32 2.08 -0.77
H 4.57 5.09 2.45
H -0.14 -0.06 0.66
H -3.27 -2.38 -0.94
N 1.74 3.29 2.31
H 2.06 -2.40 -0.91
H 2.65 3.64 -0.91
H -1.64 -2.77 -1.42
C -1.45 1.27 -2.30
H 0.87 -4.08 1.59
H 0.03 2.11 1.26
N 3.71 4.42 0.69
H -1.67 1.60 -0.21
H -2.64 -0.33 0.06
N 1.15 -2.06 0.96
H -2.87 -2.10 1.45
H 0.25 -1.10 -2.16
H -1.15 -3.73 0.37
H -1.52 -3.82 2.06
S -3.05 0.48 -2.56
H 1.38 -0.17 -1.21
H -1.49 -1.20 2.03
C -1.05 -3.18 1.31
C -2.52 -1.25 -2.60
C -0.57 -0.22 -0.33
H -0.73 0.86 -3.01
C -1.83 -1.86 1.23
H -3.28 -1.77 -3.17
H 2.79 4.08 3.90
C -2.32 -1.94 -1.25
C 2.70 3.75 0.17
H 0.49 -2.82 2.76
SMILES: O=C(Nc1cnccn1)[C@H]1CSCC[C@H]2CCCNCC[C@H]21